# Computed geometry and vibrations (isolated molecules, Å, at the energy minimum)

## O=C(O)Cc1ccc(C2CC2)o1, C9H10O3

Frequencies (harmonic, cm-1): 10, 33, 59, 86, 138, 156, 270, 314, 399, 418, 434, 524, 600, 617, 644, 680, 691, 789, 794, 808, 829, 844, 891, 902, 920, 934, 984, 994, 1031, 1058, 1078, 1085, 1127, 1151, 1206, 1210, 1223, 1234, 1260, 1287, 1338, 1376, 1389, 1411, 1462, 1470, 1509, 1628, 1666, 1821, 3076, 3135, 3150, 3154, 3192, 3240, 3253, 3258, 3271, 3774
Zero-point energy: 4.791 eV
Entropy at 298.15 K (vibrations below 60 cm^-1 counted as 60): 440.7 J/(mol K)
Rotational constants (GHz): 1.586, 0.595, 0.491

22
O=C(O)Cc1ccc(C2CC2)o1
O 2.9526 1.5312 1.6558
C 2.0293 0.8814 2.0667
O 2.1763 -0.3514 2.5900
C 0.5863 1.3301 2.0843
C -0.3131 0.4199 1.3327
C -1.3369 -0.3909 1.6871
C -1.7938 -1.0161 0.4798
C -1.0094 -0.5393 -0.5197
C -0.9730 -0.7803 -1.9629
C 0.3451 -0.7811 -2.6961
C -0.6227 0.3429 -2.9069
O -0.0972 0.3418 -0.0151
H 3.1192 -0.5526 2.5447
H 0.2523 1.3580 3.1208
H 0.5589 2.3384 1.6775
H -1.7139 -0.5317 2.6845
H -2.5971 -1.7223 0.3695
H -1.7194 -1.4850 -2.2971
H 0.4713 -1.5038 -3.4872
H 1.2259 -0.5731 -2.1083
H -0.3817 1.2942 -2.4583
H -1.1589 0.3897 -3.8419

## COC(=O)[C@H](CO)Cc1ccc(OC)cc1, C12H16O4

Frequencies (harmonic, cm-1): 26, 35, 44, 59, 90, 118, 138, 154, 179, 189, 225, 255, 259, 290, 308, 353, 378, 398, 425, 454, 520, 537, 556, 587, 646, 711, 731, 760, 797, 825, 837, 850, 874, 921, 932, 954, 976, 1020, 1031, 1040, 1084, 1100, 1128, 1129, 1183, 1184, 1185, 1196, 1211, 1214, 1226, 1236, 1266, 1286, 1292, 1336, 1342, 1363, 1391, 1413, 1455, 1459, 1480, 1481, 1496, 1496, 1504, 1506, 1517, 1518, 1556, 1630, 1665, 1760, 3004, 3020, 3049, 3066, 3073, 3088, 3090, 3114, 3150, 3158, 3169, 3173, 3184, 3204, 3217, 3753
Zero-point energy: 7.271 eV
Entropy at 298.15 K (vibrations below 60 cm^-1 counted as 60): 537.0 J/(mol K)
Rotational constants (GHz): 1.026, 0.291, 0.260

32
COC(=O)[C@H](CO)Cc1ccc(OC)cc1
C -1.6712 -1.8642 1.6503
O -1.8044 -1.1836 0.3957
C -1.1325 -1.7385 -0.6133
O -0.5138 -2.7764 -0.5075
C -1.2069 -0.9262 -1.8808
C -1.5121 -1.8419 -3.0684
O -0.4831 -2.7687 -3.3338
C 0.1236 -0.1756 -2.0748
C 0.4935 0.6618 -0.8825
C -0.0899 1.9158 -0.6741
C 0.1930 2.6607 0.4559
C 1.0757 2.1634 1.4174
O 1.2894 2.9663 2.4948
C 2.1826 2.4876 3.4799
C 1.6723 0.9218 1.2285
C 1.3738 0.1857 0.0800
H -0.6258 -1.8894 1.9469
H -2.0481 -2.8802 1.5715
H -2.2569 -1.2873 2.3557
H -2.0170 -0.2042 -1.7699
H -2.4647 -2.3535 -2.8946
H -1.6206 -1.2311 -3.9642
H -0.2864 -3.2058 -2.4967
H 0.9028 -0.9082 -2.2792
H 0.0239 0.4493 -2.9644
H -0.7767 2.3134 -1.4111
H -0.2542 3.6312 0.6167
H 3.1833 2.3423 3.0691
H 2.2150 3.2498 4.2509
H 1.8296 1.5491 3.9110
H 2.3667 0.5190 1.9495
H 1.8391 -0.7822 -0.0586

## C=CCC/C(O)=C\c1cccs1, C10H12OS

Frequencies (harmonic, cm-1): 35, 55, 66, 100, 116, 139, 205, 269, 338, 342, 374, 420, 441, 474, 512, 578, 598, 621, 688, 704, 758, 783, 817, 838, 844, 860, 872, 920, 934, 937, 1009, 1024, 1045, 1065, 1094, 1133, 1144, 1187, 1226, 1268, 1274, 1289, 1323, 1352, 1365, 1390, 1443, 1462, 1480, 1488, 1496, 1571, 1693, 1712, 3041, 3048, 3091, 3127, 3129, 3137, 3146, 3211, 3224, 3232, 3255, 3819
Zero-point energy: 5.309 eV
Entropy at 298.15 K (vibrations below 60 cm^-1 counted as 60): 461.9 J/(mol K)
Rotational constants (GHz): 1.269, 0.514, 0.392

24
C=CCC/C(O)=C\c1cccs1
C 2.8948 -0.8826 0.8195
C 2.0109 0.0896 1.0406
C 1.0028 0.0790 2.1461
C -0.4475 0.1236 1.6404
C -0.7536 1.3545 0.8555
O -0.6291 2.4682 1.6401
C -1.1271 1.4335 -0.4319
C -1.2519 0.3120 -1.3587
C -0.4310 -0.7685 -1.5651
C -0.9035 -1.6430 -2.5809
C -2.0699 -1.2123 -3.1444
S -2.6041 0.2496 -2.4329
H 2.9321 -1.7598 1.4531
H 3.6060 -0.8251 0.0080
H 2.0001 0.9537 0.3838
H 1.1653 0.9423 2.7941
H 1.1370 -0.8167 2.7534
H -0.6683 -0.7531 1.0368
H -1.1147 0.1174 2.5054
H -0.8314 3.2463 1.1138
H -1.3843 2.4137 -0.8230
H 0.4940 -0.9116 -1.0271
H -0.3912 -2.5413 -2.8887
H -2.6355 -1.6693 -3.9380

## CSCC(=O)N(C)C[N+](=O)[O-], C5H10N2O3S

Frequencies (harmonic, cm-1): 40, 55, 76, 80, 113, 144, 152, 168, 181, 277, 330, 360, 398, 426, 523, 556, 589, 668, 708, 731, 791, 810, 893, 898, 982, 986, 1018, 1080, 1127, 1152, 1215, 1254, 1273, 1348, 1359, 1366, 1408, 1424, 1453, 1465, 1473, 1484, 1489, 1502, 1526, 1628, 1736, 3052, 3052, 3081, 3120, 3124, 3143, 3148, 3157, 3171, 3196
Zero-point energy: 4.461 eV
Entropy at 298.15 K (vibrations below 60 cm^-1 counted as 60): 468.9 J/(mol K)
Rotational constants (GHz): 1.547, 0.651, 0.603

21
CSCC(=O)N(C)C[N+](=O)[O-]
C 2.0714 -0.2943 -1.8432
S 0.5746 -1.2833 -2.0141
C -0.6670 0.0241 -1.8547
C -0.5299 0.7681 -0.5494
O -0.0084 1.8674 -0.5143
N -0.9991 0.1703 0.6027
C -1.3822 -1.2305 0.7008
C -0.6946 0.8414 1.8058
N 0.7307 0.5670 2.2865
O 1.0376 1.1047 3.3349
O 1.4417 -0.1560 1.6136
H 2.0813 0.5086 -2.5764
H 2.9021 -0.9690 -2.0350
H 2.1590 0.1117 -0.8392
H -1.6366 -0.4571 -1.9649
H -0.5400 0.7555 -2.6485
H -1.8701 -1.5542 -0.2112
H -2.0931 -1.3348 1.5183
H -0.5171 -1.8675 0.8801
H -0.7332 1.9175 1.6855
H -1.3271 0.5102 2.6230